## Proton affinities, calculated (isolated molecules, 298.15 K, from a machine-learned potential, ±2 kJ/mol)

### O=CONC1CCSC1

ion formed	atom	proton affinity (kJ/mol)
O=CO[NH2+]C1CCSC1	N	888.1
O=CONC1CC[SH+]C1	S	849.9
[OH+]=CONC1CCSC1	O	810.2

### O=COc1c[nH]cn1

ion formed	atom	proton affinity (kJ/mol)
O=COc1c[nH]c[nH+]1	N	923.9
O=C[OH+]c1c[nH]cn1	O	727.5

### O=COc1ccon1

ion formed	atom	proton affinity (kJ/mol)
O=COc1cco[nH+]1	N	857.9
[OH+]=COc1ccon1	O	798.5

### O=CSc1ccn[nH]1

ion formed	atom	proton affinity (kJ/mol)
O=CSc1cc[nH+][nH]1	N	903.0
[OH+]=CSc1ccn[nH]1	O	791.2
O=C[SH+]c1ccn[nH]1	S	718.3

### O=Cc1c(Nc2ncn[nH]2)ccc2cccnc12

ion formed	atom	proton affinity (kJ/mol)
O=Cc1c(Nc2ncn[nH]2)ccc2ccc[nH+]c12	N	943.6
O=Cc1c(Nc2[nH]nc[nH+]2)ccc2cccnc12	N	931.5
O=Cc1c(Nc2nc[nH+][nH]2)ccc2cccnc12	N	902.5
O=Cc1c([NH2+]c2ncn[nH]2)ccc2cccnc12	N	847.8

### O=Cc1c[nH]nn1

ion formed	atom	proton affinity (kJ/mol)
O=Cc1c[nH]n[nH+]1	N	863.3
[OH+]=Cc1c[nH]nn1	O	818.9
O=Cc1c[nH][nH+]n1	N	809.6

### O=Cc1cc(C(CCO)c2ccc(F)nc2)on1

ion formed	atom	proton affinity (kJ/mol)
O=Cc1cc(C(CCO)c2ccc(F)[nH+]c2)on1	N	898.6
O=Cc1cc(C(CCO)c2ccc(F)nc2)o[nH+]1	N	852.2
O=Cc1cc(C(CC[OH2+])c2ccc(F)nc2)on1	O	803.6
OCCC(c1ccc(F)nc1)c1cc(C=[OH+])no1	O	791.9

### O=Cc1cc(Cl)ncn1

ion formed	atom	proton affinity (kJ/mol)
O=Cc1cc(Cl)nc[nH+]1	N	862.1
O=Cc1cc(Cl)[nH+]cn1	N	843.8
[OH+]=Cc1cc(Cl)ncn1	O	783.8

### O=Cc1cc[nH]c1

ion formed	atom	proton affinity (kJ/mol)
[OH+]=Cc1cc[nH]c1	O	884.3

### O=Cc1cc[nH]c1Cl

ion formed	atom	proton affinity (kJ/mol)
[OH+]=Cc1cc[nH]c1Cl	O	878.0

### O=Cc1ccc(Oc2nnc(C(=O)Nc3cccnc3)s2)cc1

ion formed	atom	proton affinity (kJ/mol)
O=Cc1ccc(Oc2nnc(C(=O)Nc3ccc[nH+]c3)s2)cc1	N	945.9
O=Cc1ccc(Oc2[nH+]nc(C(=O)Nc3cccnc3)s2)cc1	N	891.1
O=Cc1ccc(Oc2n[nH+]c(C(=O)Nc3cccnc3)s2)cc1	N	870.3
O=Cc1ccc(Oc2nnc(C(=[OH+])Nc3cccnc3)s2)cc1	O	851.6
O=C(Nc1cccnc1)c1nnc(Oc2ccc(C=[OH+])cc2)s1	O	845.8
O=Cc1ccc([OH+]c2nnc(C(=O)Nc3cccnc3)s2)cc1	O	694.5

### O=Cc1cccc(CCCc2[nH]nc3c2OC(O)NCC3)c1

ion formed	atom	proton affinity (kJ/mol)
O=Cc1cccc(CCCc2[nH][nH+]c3c2OC(O)NCC3)c1	N	987.6
O=Cc1cccc(CCCc2[nH]nc3c2OC(O)[NH2+]CC3)c1	N	982.3
OC1NCCc2n[nH]c(CCCc3cccc(C=[OH+])c3)c2O1	O	914.9